Relaxed molecules, computed positions (bohr). Atoms in the order of the SMILES, hydrogens last

atom	x (bohr)	y (bohr)	z (bohr)
O1	-0.726	-1.215	3.474
C2	-2.666	-2.392	3.283
O3	-3.182	-4.446	4.677
C4	-4.771	-1.770	1.477
C5	-4.223	0.677	0.090
C6	-1.846	0.431	-1.451
O7	-1.168	-1.458	-2.499
O8	-0.616	2.687	-1.611
C9	1.899	2.818	-2.380
O10	2.565	4.684	-3.451
C11	3.608	0.699	-1.578
C12	6.323	1.591	-1.552
F13	7.845	-0.433	-0.877
H14	-1.728	-4.734	5.743
H15	-4.948	-3.345	0.162
H16	-6.535	-1.657	2.532
H17	-4.021	2.255	1.389
H18	-5.761	1.119	-1.210
H19	3.032	0.004	0.273
H20	3.384	-0.857	-2.901
H21	6.619	3.091	-0.176
H22	6.914	2.253	-3.405

Bonds of each atom but hydrogen, with their lengths:
O1: C2 2.277
C2: O1 2.277, O3 2.535, C4 2.842
O3: C2 2.535, H14 1.826
C4: C2 2.842, C5 2.866, H15 2.059, H16 2.059
C5: C4 2.866, C6 2.843, H17 2.054, H18 2.062
C6: C5 2.843, O7 2.264, O8 2.574
O7: C6 2.264
O8: C6 2.574, C9 2.633
C9: O8 2.633, O10 2.252, C11 2.838
O10: C9 2.252
C11: C9 2.838, C12 2.858, H19 2.059, H20 2.055
C12: C11 2.858, F13 2.621, H21 2.057, H22 2.055
F13: C12 2.621

Double bonds: O1=C2, C6=O7, C9=O10

SMILES: O=C(O)CCC(=O)OC(=O)CCF


atom	x (bohr)	y (bohr)	z (bohr)
C1	2.918	4.276	-1.230
C2	2.294	1.613	-2.003
O3	3.910	0.025	-2.316
C4	-0.505	1.051	-2.380
C5	-1.163	-1.696	-2.095
C6	-2.237	-2.593	0.011
C7	-2.975	-1.027	2.276
C8	-0.845	0.392	3.557
C9	-1.328	2.712	4.718
C10	0.580	4.025	5.959
C11	3.013	3.033	6.053
C12	3.514	0.728	4.894
C13	1.599	-0.581	3.655
C14	-0.522	-3.326	-4.290
C15	-2.316	-3.411	-6.505
C16	-1.953	-5.701	-4.853
H17	4.932	4.613	-1.416
H18	2.355	4.523	0.740
H19	1.850	5.632	-2.355
H20	-1.588	2.242	-1.096
H21	-0.957	1.682	-4.301
H22	-2.612	-4.602	0.112
H23	-4.432	0.339	1.742
H24	-3.857	-2.267	3.669
H25	-3.216	3.495	4.646
H26	0.169	5.820	6.844
H27	4.504	4.050	7.006
H28	5.403	-0.051	4.936
H29	2.020	-2.347	2.717
H30	1.464	-3.320	-4.770
H31	-4.081	-2.404	-6.305
H32	-1.533	-3.436	-8.387
H33	-0.910	-7.278	-5.617
H34	-3.496	-6.209	-3.619

Bonds of each atom but hydrogen, with their lengths:
C1: C2 2.842, H17 2.050, H18 2.064, H19 2.060
C2: C1 2.842, O3 2.287, C4 2.880
O3: C2 2.287
C4: C2 2.880, C5 2.839, H20 2.059, H21 2.072
C5: C4 2.839, C6 2.529, C14 2.808
C6: C5 2.529, C7 2.851, H22 2.046
C7: C6 2.851, C8 2.862, H23 2.067, H24 2.063
C8: C7 2.862, C9 2.639, C13 2.632
C9: C8 2.639, C10 2.628, H25 2.045
C10: C9 2.628, C11 2.629, H26 2.043
C11: C10 2.629, C12 2.628, H27 2.041
C12: C11 2.628, C13 2.630, H28 2.044
C13: C8 2.632, C12 2.630, H29 2.043
C14: C5 2.808, C15 2.852, C16 2.829, H30 2.043
C15: C14 2.852, C16 2.847, H31 2.042, H32 2.039
C16: C14 2.829, C15 2.847, H33 2.039, H34 2.040

Double bonds: C2=O3, C5=C6
Aromatic bonds: C8:C9, C8:C13, C9:C10, C10:C11, C11:C12, C12:C13

SMILES: CC(=O)C/C(=C\Cc1ccccc1)C1CC1